# Conformers of N[C@H]1NC[C@]2([N+](=O)[O-])[C@H]3CCCCC[C@H]3CC[C@@H]2N1 (calculated, isolated molecules, atoms numbered as in the SMILES, hydrogens last, ±0.004 eV)

| conformer | shape | energy above the lowest (eV) |
| --- | --- | --- |
| 1 | H20-N1-C2-N3 60°; C4-C5-N6-O7 -55°; N1 on C2 equatorial; N6 on C5 axial; C9 on C5 equatorial; C17 on C18 axial; C4 on C5 axial; N6 on C5 equatorial; C10 on C9 axial; C14 on C15 equatorial; N19 on C18 equatorial | 0.000 |
| 2 | H20-N1-C2-N3 -176°; C4-C5-N6-O7 -55°; N1 on C2 equatorial; N6 on C5 axial; C9 on C5 equatorial; C17 on C18 axial; C4 on C5 axial; N6 on C5 equatorial; C10 on C9 axial; C14 on C15 equatorial; N19 on C18 equatorial | 0.162 |